A relaxed molecule: calculated positions (Å); atoms in the order of the SMILES, hydrogens last

atom x y z
F1 -0.286 3.410 -0.687
C2 0.439 2.351 -1.208
O3 -0.387 1.486 -1.880
C4 -1.271 0.760 -1.022
C5 -0.541 -0.213 -0.138
C6 0.272 -1.196 -0.706
C7 0.961 -2.097 0.092
C8 0.829 -2.013 1.474
Cl9 1.690 -3.133 2.475
C10 0.027 -1.048 2.063
C11 -0.652 -0.147 1.247
H12 0.942 1.877 -0.364
H13 1.143 2.754 -1.931
H14 -1.942 0.237 -1.701
H15 -1.860 1.454 -0.422
H16 0.371 -1.247 -1.782
H17 1.591 -2.858 -0.343
H18 -0.055 -0.998 3.137
H19 -1.270 0.618 1.698

SMILES: FCOCc1ccc(Cl)cc1